**Conformers (computed, gas phase, atoms numbered as in the SMILES, hydrogens last, machine-learned potential, ±0.1 kcal/mol)**

CC(C)(C)[C@@H]1CC[C@H](C2CC2)CC1:

conformer	shape	energy above the lowest (kcal/mol)
1	C1-C2-C5-C6 173°; C7-C8-C9-C10 151°	0.00
2	C1-C2-C5-C6 72°; C7-C8-C9-C10 84°	0.47
3	C1-C2-C5-C6 -40°; C7-C8-C9-C10 -45°; C2 on C5 axial; C9 on C8 equatorial	0.95
4	C1-C2-C5-C6 72°; C7-C8-C9-C10 -76°	1.28
5	C1-C2-C5-C6 73°; C7-C8-C9-C10 -153°	1.67

CC(C)(C)[C@@H]1CC[C@H](CCl)CC1:

conformer	shape	energy above the lowest (kcal/mol)
1	C1-C2-C5-C6 63°; C7-C8-C9-Cl10 63°; C2 on C5 equatorial; C9 on C8 axial	0.00
2	C1-C2-C5-C6 -176°; C7-C8-C9-Cl10 -65°; C2 on C5 equatorial; C9 on C8 axial	3.00
3	C1-C2-C5-C6 -49°; C7-C8-C9-Cl10 67°	3.61
4	C1-C2-C5-C6 -67°; C7-C8-C9-Cl10 170°	3.97
5	C1-C2-C5-C6 72°; C7-C8-C9-Cl10 179°	4.19

CC(C)(C)[C@@H]1CC[C@@H](CCl)CC1:

conformer	shape	energy above the lowest (kcal/mol)
1	C1-C2-C5-C6 -176°; C7-C8-C9-Cl10 -65°; C2 on C5 equatorial; C9 on C8 equatorial	0.00
2	C1-C2-C5-C6 -58°; C7-C8-C9-Cl10 63°; C2 on C5 equatorial; C9 on C8 equatorial	0.33
3	C1-C2-C5-C6 -167°; C7-C8-C9-Cl10 -170°	5.42
4	C1-C2-C5-C6 -49°; C7-C8-C9-Cl10 67°	6.09
5	C1-C2-C5-C6 177°; C7-C8-C9-Cl10 -65°	6.49

CC(C)(C)[C@@H]1CC[C@H](O)CC1:

conformer	shape	energy above the lowest (kcal/mol)
1	C1-C2-C5-C6 62°; C7-C8-O9-H27 -179°; C2 on C5 equatorial; O9 on C8 axial	0.00
2	C1-C2-C5-C6 63°; C7-C8-O9-H27 -63°; C2 on C5 equatorial; O9 on C8 axial	0.58
3	C1-C2-C5-C6 73°; C7-C8-O9-H27 64°	4.93
4	C1-C2-C5-C6 -50°; C7-C8-O9-H27 -176°	5.39
5	C1-C2-C5-C6 -49°; C7-C8-O9-H27 -69°	5.65